## Computed conformers (gas phase, atoms numbered as in the SMILES, hydrogens last, from a machine-learned potential, ±0.004 eV)

### O=[N+]([O-])c1ncnc(OC(F)(F)F)n1

conformer: shape | ΔE (eV)
- 1: O1-N2-C4-N5 56°; N7-C8-O9-C10 -179°; C8-O9-C10-F11 179° | 0.000
- 2: O1-N2-C4-N5 -173°; N7-C8-O9-C10 0°; C8-O9-C10-F11 180° | 0.027

### C=C(C)CC(=O)/C=C/C(C)C

- 1: C1-C2-C4-C5 -125°; C2-C4-C5-O6 -100°; C4-C5-C7-C8 2°; C7-C8-C9-C10 -119° | 0.000
- 2: C1-C2-C4-C5 -111°; C2-C4-C5-O6 -106°; C4-C5-C7-C8 -180°; C7-C8-C9-C10 -118° | 0.006
- 3: C1-C2-C4-C5 -112°; C2-C4-C5-O6 -108°; C4-C5-C7-C8 178°; C7-C8-C9-C10 1° | 0.010
- 4: C1-C2-C4-C5 -111°; C2-C4-C5-O6 3°; C4-C5-C7-C8 1°; C7-C8-C9-C10 119° | 0.020

### C#CC[C@H](CC(C)(C)C)OC(C)=O

- 1: C2-C3-C4-C5 -67°; C3-C4-C5-C6 158°; C4-C5-C6-C7 53°; C3-C4-O10-C11 -85°; C4-O10-C11-C12 -177° | 0.000
- 2: C2-C3-C4-C5 -66°; C3-C4-C5-C6 157°; C4-C5-C6-C7 173°; C3-C4-O10-C11 -86°; C4-O10-C11-C12 -179° | 0.000
- 3: C2-C3-C4-C5 55°; C3-C4-C5-C6 156°; C4-C5-C6-C7 -68°; C3-C4-O10-C11 -82°; C4-O10-C11-C12 -179° | 0.019
- 4: C2-C3-C4-C5 178°; C3-C4-C5-C6 167°; C4-C5-C6-C7 -175°; C3-C4-O10-C11 -115°; C4-O10-C11-C12 175° | 0.036
- 5: C2-C3-C4-C5 -173°; C3-C4-C5-C6 95°; C4-C5-C6-C7 -55°; C3-C4-O10-C11 -155°; C4-O10-C11-C12 180° | 0.069

### COC(=O)COC(=O)/C=C/F

- 1: C1-O2-C3-O4 0°; O2-C3-C5-O6 176°; C3-C5-O6-C7 -74°; C5-O6-C7-O8 -4°; O6-C7-C9-C10 180° | 0.000
- 2: C1-O2-C3-O4 1°; O2-C3-C5-O6 173°; C3-C5-O6-C7 -72°; C5-O6-C7-O8 -6°; O6-C7-C9-C10 -6° | 0.017
- 3: C1-O2-C3-O4 -3°; O2-C3-C5-O6 -13°; C3-C5-O6-C7 -70°; C5-O6-C7-O8 -1°; O6-C7-C9-C10 179° | 0.028